**Calculated reaction enthalpies from bond strengths (isolated molecules, 298.15 K, bond dissociation enthalpies in kJ/mol, ±3 kJ/mol)**

CC(C)(C)c1nc(C2CC2)cc(C(F)(F)F)n1 + chloromethane, CCl → methane, C + CC(C)(C)c1nc(C2CC2)c(Cl)c(C(F)(F)F)n1
Broken: H-C in CC(C)(C)c1nc(C2CC2)cc(C(F)(F)F)n1 483.9, C-Cl in chloromethane, CCl 349.7
Formed: H-C in methane, C 438.0, C-Cl in CC(C)(C)c1nc(C2CC2)c(Cl)c(C(F)(F)F)n1 394.4
ΔH = 833.6 - 832.4 = 1.2 kJ/mol

CC(C)c1cc(C#N)nc(N)n1 + hydrogen peroxide, OO → 2-propanol, CC(C)O + N#Cc1cc(O)nc(N)n1
Broken: C-C in CC(C)c1cc(C#N)nc(N)n1 415.2, O-O in hydrogen peroxide, OO 209.5
Formed: C-O in 2-propanol, CC(C)O 398.9, C-O in N#Cc1cc(O)nc(N)n1 488.6
ΔH = 624.7 - 887.5 = -262.8 kJ/mol